# Electron affinities of radicals, calculated (isolated molecules, 298.15 K, from a machine-learned potential, ±2 kJ/mol)

radical: anion, electron affinity (kJ/mol)
O=C(C=CC(O)Cc1ccccc1)[C](F)F: O=C(C=CC(O)Cc1ccccc1)[C-](F)F, 201.9
O=C([CH]O)C=CC(O)C(F)F: O=C(C=CC(O)C(F)F)[CH-]O, 237.4
[O]C(C=CC(=O)c1ccc(F)cc1)C1CC1: O=C(C=CC([O-])C1CC1)c1ccc(F)cc1, 265.1
[O]C(C=CC(=O)C(F)F)Cc1ccccc1: O=C(C=CC([O-])Cc1ccccc1)C(F)F, 280.0
O=C([CH]Cl)C=CC(O)F: O=C(C=CC(O)F)[CH-]Cl, 282.4
[O]CC(=O)C=CC(O)C(F)F: O=C(C=CC(O)C(F)F)C[O-], 284.9
[O]C(C=CC(=O)C(F)(F)F)CF: O=C(C=CC([O-])CF)C(F)(F)F, 303.6
[O]C(C=CC(=O)CO)C(F)F: O=C(C=CC([O-])C(F)F)CO, 312.8
[O]C(C=CC(=O)C(F)(F)F)CCO: O=C(C=CC([O-])CCO)C(F)(F)F, 319.0
[O]C(F)C=CC(=O)CCl: O=C(C=CC([O-])F)CCl, 325.7